Conformers, computed (isolated molecules, atoms numbered as in the SMILES, hydrogens last, ±0.4 kJ/mol)

**NS(=O)(=O)c1cnn([C@@H](N[C@@H]2Cc3[nH]cnc3N2)S(N)(=O)=O)n1**

conformer  shape                                                                                                                               relative energy (kJ/mol)
1          H24-N1-S2-O3 174°; N1-S2-C5-C6 -131°; N7-N8-C9-N10 120°; N8-C9-N10-C11 -65°; C9-N10-C11-C12 178°; hydrogen bond N1-H···N16 2.12 Å   0.00
2          H24-N1-S2-O3 -147°; N1-S2-C5-C6 31°; N7-N8-C9-N10 137°; N8-C9-N10-C11 -66°; C9-N10-C11-C12 91°; hydrogen bond N14-H···O3 2.22 Å     15.96
3          H24-N1-S2-O3 46°; N1-S2-C5-C6 -117°; N7-N8-C9-N10 -61°; N8-C9-N10-C11 -60°; C9-N10-C11-C12 -56°                                     20.69
4          H24-N1-S2-O3 -10°; N1-S2-C5-C6 16°; N7-N8-C9-N10 105°; N8-C9-N10-C11 72°; C9-N10-C11-C12 -158°                                      21.14
5          H24-N1-S2-O3 -131°; N1-S2-C5-C6 111°; N7-N8-C9-N10 -53°; N8-C9-N10-C11 -142°; C9-N10-C11-C12 70°; hydrogen bond N10-H···O22 2.25 Å  23.89

**NS(=O)(=O)c1cnn([C@@H](N[C@H]2Cc3[nH]cnc3N2)S(N)(=O)=O)n1**

conformer  shape                                                                                                                                 relative energy (kJ/mol)
1          H24-N1-S2-O3 -66°; N1-S2-C5-C6 -106°; N7-N8-C9-N10 142°; N8-C9-N10-C11 -64°; C9-N10-C11-C12 -46°; hydrogen bond N1-H···N16 2.12 Å     0.00
2          H24-N1-S2-O3 167°; N1-S2-C5-C6 -112°; N7-N8-C9-N10 142°; N8-C9-N10-C11 -63°; C9-N10-C11-C12 -46°; hydrogen bond N1-H···N16 2.10 Å     1.95
3          H24-N1-S2-O3 -179°; N1-S2-C5-C6 -125°; N7-N8-C9-N10 -45°; N8-C9-N10-C11 -170°; C9-N10-C11-C12 161°; hydrogen bond N18-H···O21 2.22 Å  9.30
4          H24-N1-S2-O3 -48°; N1-S2-C5-C6 142°; N7-N8-C9-N10 133°; N8-C9-N10-C11 -70°; C9-N10-C11-C12 72°                                        24.24
5          H24-N1-S2-O3 -2°; N1-S2-C5-C6 110°; N7-N8-C9-N10 134°; N8-C9-N10-C11 -169°; C9-N10-C11-C12 159°                                       24.71